Conformers of CN(C)C/C=C/CC(F)(F)F (computed, gas phase, atoms numbered as in the SMILES, hydrogens last, ±0.004 eV)

conformer,shape,relative energy (eV)
1,C1-N2-C4-C5 -171°; N2-C4-C5-C6 -127°; C5-C6-C7-C8 -119°; C6-C7-C8-F9 -59°,0.000
2,C1-N2-C4-C5 69°; N2-C4-C5-C6 -123°; C5-C6-C7-C8 121°; C6-C7-C8-F9 59°,0.011
3,C1-N2-C4-C5 76°; N2-C4-C5-C6 16°; C5-C6-C7-C8 119°; C6-C7-C8-F9 59°,0.031
4,C1-N2-C4-C5 162°; N2-C4-C5-C6 -14°; C5-C6-C7-C8 121°; C6-C7-C8-F9 60°,0.047
5,C1-N2-C4-C5 -64°; N2-C4-C5-C6 -116°; C5-C6-C7-C8 -121°; C6-C7-C8-F9 -59°,0.069